Reaction thermochemistry, calculated (gas phase, 298.15 K, ±0.7 kcal/mol):

reaction	heat of reaction (kcal/mol)	Gibbs energy of reaction (kcal/mol)
CC(=O)Nc1nc(C(F)(F)F)c[nH]1 + ClCl (chlorine) = O=C(CCl)Nc1nc(C(F)(F)F)c[nH]1 + Cl (hydrogen chloride)	-25.4	-24.3
CC(=O)Nc1nc(C(F)(F)F)c[nH]1 + C (methane) = CC (ethane) + O=CNc1nc(C(F)(F)F)c[nH]1	9.8	9.5
CC(=O)Nc1nc(C(F)(F)F)c[nH]1 + C (methane) = CC(=O)Nc1nc(C)c[nH]1 + FC(F)F (fluoroform)	4.3	2.4
CC(=O)Nc1nc(C(F)(F)F)c[nH]1 + O[N+](=O)[O-] (nitric acid) = CC(=O)Nc1nc(C(F)(F)F)c([N+](=O)[O-])[nH]1 + O (water)	-21.7	-20.1
CC(=O)Nc1nc(C(F)(F)F)c[nH]1 + ClCl (chlorine) = CC(=O)Nc1nc(C(F)(F)F)c(Cl)[nH]1 + Cl (hydrogen chloride)	-23.4	-22.8
CC(=O)Nc1nc(C(F)(F)F)c[nH]1 + O (water) = CC(=O)O (acetic acid) + Nc1nc(C(F)(F)F)c[nH]1	6.3	4.4
C=CC(CO)NC=CCl + C=CC=C (1,3-butadiene) = OCC(NC=CCl)C1CC=CCC1	-40.1	-24.7
C=CC(CO)NC=CCl = C=CC(=C)NC=CCl + O (water)	1.1	-9.8
C=CC(CO)NC=CCl + BrBr (bromine) = C=CC(CO)NC(Br)C(Cl)Br	-25.5	-13.7
C=CC(CO)NC=CCl + C (methane) = C=CC (propene) + OCCNC=CCl	4.7	2.5
C=CC(CO)NC=CCl + C=CC=C (1,3-butadiene) = C=CC(CO)NC1CC=CCC1Cl	-37.8	-22.4
C=CC(CO)NC=CCl + ClCl (chlorine) = C=CC(NC=CCl)C(O)Cl + Cl (hydrogen chloride)	-35.0	-33.6
C=CC(CO)NC=CCl + O (water) = C=CC(CO)NC(O)CCl	-10.6	1.9
C=CC(CO)NC=CCl + Br (hydrogen bromide) = CC(Br)C(CO)NC=CCl	-18.3	-6.6
CC1CCCC(C(F)(F)F)O1 + ClCl (chlorine) = CC1OC(C(F)(F)F)CCC1Cl + Cl (hydrogen chloride)	-30.6	-30.0
CC1CCCC(C(F)(F)F)O1 + ClCl (chlorine) = CC1CCC(Cl)C(C(F)(F)F)O1 + Cl (hydrogen chloride)	-27.3	-26.6
CC1CCCC(C(F)(F)F)O1 + C (methane) = CC1CCCC(C)O1 + FC(F)F (fluoroform)	5.6	3.9
FC(F)C12CCCCCCC1CCCC2 + ClCl (chlorine) = FC(F)C12CCCCCCC1CC(Cl)CC2 + Cl (hydrogen chloride)	-34.1	-33.2
FC(F)C12CCCCCCC1CCCC2 + C (methane) = CC12CCCCCCC1CCCC2 + FCF	8.4	6.6
FC(F)C12CCCCCCC1CCCC2 + ClCl (chlorine) = FC(F)C12CCCCCCC1(Cl)CCCC2 + Cl (hydrogen chloride)	-27.6	-26.6